# Reaction energies, calculated (gas phase, 298.15 K, machine-learned potential, ±0.03 eV)

reaction	type	reaction enthalpy (eV)
O=C(Oc1cccc(C(O)c2cccs2)c1)c1ccc[nH]1 + ClCl ⇌ O=C(Oc1cccc(C(O)c2cccs2)c1)c1[nH]ccc1Cl + Cl	chlorination of the aromatic ring	-1.066
O=C(Oc1cccc(C(O)c2cccs2)c1)c1ccc[nH]1 + O ⇌ O=C(O)c1ccc[nH]1 + Oc1cccc(C(O)c2cccs2)c1	hydrolysis of the C(=O)-O bond	-0.033
O=C(Oc1cccc(C(O)c2cccs2)c1)c1ccc[nH]1 + C ⇌ Cc1cccc(OC(=O)c2ccc[nH]2)c1 + OCc1cccs1	exchange of groups with methane	0.242
O=C(Oc1cccc(C(O)c2cccs2)c1)c1ccc[nH]1 + O[N+](=O)[O-] ⇌ O=C(Oc1cc(C(O)c2cccs2)cc([N+](=O)[O-])c1)c1ccc[nH]1 + O	nitration of the aromatic ring with nitric acid	-1.300
NCc1ccc(C(N)=O)nc1 + ClCl ⇌ NC(=O)c1ccc(C(N)Cl)cn1 + Cl	chlorination of a saturated carbon	-1.441
NCc1ccc(C(N)=O)nc1 + O[N+](=O)[O-] ⇌ NCc1cnc(C(N)=O)c([N+](=O)[O-])c1 + O	nitration of the aromatic ring with nitric acid	-0.894
NCc1ccc(C(N)=O)nc1 + C ⇌ CN + Cc1ccc(C(N)=O)nc1	exchange of groups with methane	0.171
Nc1ccc(C2COO2)cc1 + ClCl ⇌ Nc1ccc(C2COO2)cc1Cl + Cl	chlorination of the aromatic ring	-1.309
Nc1ccc(C2COO2)cc1 + O[N+](=O)[O-] ⇌ Nc1ccc(C2COO2)cc1[N+](=O)[O-] + O	nitration of the aromatic ring with nitric acid	-1.383
Nc1ccc(C2COO2)cc1 + O[N+](=O)[O-] ⇌ Nc1ccc(C2COO2)c([N+](=O)[O-])c1 + O	nitration of the aromatic ring with nitric acid	-1.267
Nc1ccc(C2COO2)cc1 + ClCl ⇌ Nc1ccc(C2(Cl)COO2)cc1 + Cl	chlorination of a saturated carbon	-1.370
CS(=O)(=O)c1cccc(OCC=O)c1 + C#N ⇌ CS(=O)(=O)c1cccc(OCC(O)C#N)c1	addition of hydrogen cyanide to the carbonyl group	-0.655
CS(=O)(=O)c1cccc(OCC=O)c1 + NO ⇌ CS(=O)(=O)c1cccc(OCC=NO)c1 + O	oxime formation	-0.604
CS(=O)(=O)c1cccc(OCC=O)c1 + ClCl ⇌ CS(=O)(=O)c1ccc(Cl)c(OCC=O)c1 + Cl	chlorination of the aromatic ring	-1.173
CS(=O)(=O)c1cccc(OCC=O)c1 + ClCl ⇌ O=CCOc1cccc(S(=O)(=O)CCl)c1 + Cl	chlorination of a saturated carbon	-1.005
C[SiH2]c1ccc(C(F)(F)F)cc1 + O[N+](=O)[O-] ⇌ C[SiH2]c1ccc(C(F)(F)F)c([N+](=O)[O-])c1 + O	nitration of the aromatic ring with nitric acid	-0.961
C[SiH2]c1ccc(C(F)(F)F)cc1 + O[N+](=O)[O-] ⇌ C[SiH2]c1ccc(C(F)(F)F)cc1[N+](=O)[O-] + O	nitration of the aromatic ring with nitric acid	-1.324
C[SiH2]c1ccc(C(F)(F)F)cc1 + ClCl ⇌ C[SiH2]c1ccc(C(F)(F)F)cc1Cl + Cl	chlorination of the aromatic ring	-1.298
C[SiH2]c1ccc(C(F)(F)F)cc1 + ClCl ⇌ FC(F)(F)c1ccc([SiH2]CCl)cc1 + Cl	chlorination of a saturated carbon	-1.051
NCc1cc2ccc([N+](=O)[O-])cc2o1 + 3 [H][H] ⇌ NCc1cc2ccc(N)cc2o1 + 2 O	reduction of the nitro group with hydrogen	-4.691
NCc1cc2ccc([N+](=O)[O-])cc2o1 + ClCl ⇌ NC(Cl)c1cc2ccc([N+](=O)[O-])cc2o1 + Cl	chlorination of a saturated carbon	-1.377
NCc1cc2ccc([N+](=O)[O-])cc2o1 + ClCl ⇌ NCc1cc2c(Cl)cc([N+](=O)[O-])cc2o1 + Cl	chlorination of the aromatic ring	-1.229
NCc1cc2ccc([N+](=O)[O-])cc2o1 + O[N+](=O)[O-] ⇌ NCc1cc2c([N+](=O)[O-])cc([N+](=O)[O-])cc2o1 + O	nitration of the aromatic ring with nitric acid	-1.208
O=NOCCc1ccccc1 + ClCl ⇌ O=NOCCc1cccc(Cl)c1 + Cl	chlorination of the aromatic ring	-1.259
O=NOCCc1ccccc1 + O[N+](=O)[O-] ⇌ O=NOCCc1ccc([N+](=O)[O-])cc1 + O	nitration of the aromatic ring with nitric acid	-1.297
O=NOCCc1ccccc1 + O ⇌ OCCc1ccccc1 + O=NO	hydrolysis of the nitrite	0.220
O=NOCCc1ccccc1 + ClCl ⇌ O=NOCC(Cl)c1ccccc1 + Cl	chlorination of a saturated carbon	-1.245
CS(=O)(=O)c1cc(C(N)=O)ccn1 + O[N+](=O)[O-] ⇌ CS(=O)(=O)c1nccc(C(N)=O)c1[N+](=O)[O-] + O	nitration of the aromatic ring with nitric acid	-0.711
CS(=O)(=O)c1cc(C(N)=O)ccn1 + C ⇌ Cc1ccnc(S(C)(=O)=O)c1 + NC=O	exchange of groups with methane	0.259
CS(=O)(=O)c1cc(C(N)=O)ccn1 + ClCl ⇌ CS(=O)(=O)c1cc(C(N)=O)cc(Cl)n1 + Cl	chlorination of the aromatic ring	-1.268
CS(=O)(=O)c1cc(C(N)=O)ccn1 + ClCl ⇌ CS(=O)(=O)c1nccc(C(N)=O)c1Cl + Cl	chlorination of the aromatic ring	-0.939